**Calculated bond lengths and angles (isolated molecules, atoms numbered as in the SMILES, hydrogens last)**

**CC(C)(C)C[C@](O)(C#N)C(C)(C)C**

| bond | length (Å) |
| --- | --- |
| C1-C2 | 1.529 |
| C2-C3 | 1.530 |
| C2-C4 | 1.530 |
| C2-C5 | 1.545 |
| C5-C6 | 1.540 |
| C6-O7 | 1.423 |
| C6-C8 | 1.485 |
| C8#N9 | 1.157 |
| C6-C10 | 1.562 |
| C10-C11 | 1.529 |
| C10-C12 | 1.528 |
| C10-C13 | 1.530 |

| angle | value (degrees) |
| --- | --- |
| C1-C2-C3 | 109.5 |
| C1-C2-C4 | 108.3 |
| C1-C2-C5 | 113.2 |
| C3-C2-C4 | 108.0 |
| C3-C2-C5 | 111.4 |
| C4-C2-C5 | 106.2 |
| C2-C5-C6 | 120.7 |
| C5-C6-O7 | 110.3 |
| C5-C6-C8 | 112.2 |
| C5-C6-C10 | 112.5 |
| O7-C6-C8 | 107.9 |
| O7-C6-C10 | 106.0 |
| C8-C6-C10 | 107.7 |
| C6-C8-N9 | 178.3 |

**CC(C)(C)C[C@](O)(C#N)C(N)=O**

| bond | length (Å) |
| --- | --- |
| C1-C2 | 1.529 |
| C2-C3 | 1.526 |
| C2-C4 | 1.530 |
| C2-C5 | 1.541 |
| C5-C6 | 1.544 |
| C6-O7 | 1.397 |
| C6-C8 | 1.479 |
| C8#N9 | 1.157 |
| C6-C10 | 1.550 |
| C10-N11 | 1.345 |
| C10=O12 | 1.216 |

| angle | value (degrees) |
| --- | --- |
| C1-C2-C3 | 109.6 |
| C1-C2-C4 | 108.4 |
| C1-C2-C5 | 111.1 |
| C3-C2-C4 | 109.0 |
| C3-C2-C5 | 112.4 |
| C4-C2-C5 | 106.3 |
| C2-C5-C6 | 118.3 |
| C5-C6-O7 | 113.3 |
| C5-C6-C8 | 110.7 |
| C5-C6-C10 | 107.2 |
| O7-C6-C8 | 109.9 |
| O7-C6-C10 | 107.5 |
| C8-C6-C10 | 108.0 |
| C6-C8-N9 | 174.0 |

**CC(C)(C)C[C@](O)(C#N)[N+](=O)[O-]**

| bond | length (Å) |
| --- | --- |
| C1-C2 | 1.527 |
| C2-C3 | 1.529 |
| C2-C4 | 1.530 |
| C2-C5 | 1.541 |
| C5-C6 | 1.522 |
| C6-O7 | 1.369 |
| C6-C8 | 1.484 |
| C8#N9 | 1.156 |
| C6-N10 | 1.566 |
| N10=O11 | 1.211 |
| N10-O12 | 1.219 |

| angle | value (degrees) |
| --- | --- |
| C1-C2-C3 | 109.7 |
| C1-C2-C4 | 108.9 |
| C1-C2-C5 | 112.7 |
| C3-C2-C4 | 108.4 |
| C3-C2-C5 | 111.2 |
| C4-C2-C5 | 105.8 |
| C2-C5-C6 | 118.5 |
| C5-C6-O7 | 112.7 |
| C5-C6-C8 | 109.7 |
| C5-C6-N10 | 110.9 |
| O7-C6-C8 | 112.1 |
| O7-C6-N10 | 108.3 |
| C8-C6-N10 | 102.7 |
| C6-C8-N9 | 178.5 |